A relaxed molecule: calculated positions (Å); atoms in no particular order

atom,x (Å),y (Å),z (Å)
H1,0.43,-3.36,-1.58
H2,0.10,3.90,0.90
C3,-0.69,-0.41,-1.60
H4,-1.51,-2.14,-0.46
H5,0.81,-3.05,0.11
C6,-0.58,-1.65,-0.74
C7,0.61,-2.57,-0.85
C8,-0.42,-0.22,-0.35
O9,0.13,0.35,1.88
H10,-0.56,2.84,2.18
O11,-0.14,1.98,0.34
H12,-0.86,-0.02,-2.59
C13,-0.12,0.70,0.75
H14,1.50,-2.02,-1.14
C15,0.16,2.92,1.37
H16,1.16,2.75,1.77

SMILES: COC(=O)C1=C[C@H]1C